Molecules relaxed and distorted, calculated positions (Å). Atoms in the order of the SMILES, hydrogens last

# N#CCCC(=O)SCC1CCC1

0.268 eV higher:
25
positions
N -0.207 -4.342 -4.577
C 0.225 -3.759 -3.678
C 0.750 -2.994 -2.549
C 0.080 -1.627 -2.454
C 0.596 -0.857 -1.255
O 1.180 -1.384 -0.338
S 0.244 0.871 -1.334
C 0.786 1.425 0.269
C -0.099 1.108 1.401
C 0.229 1.680 2.800
C -1.279 1.963 2.978
C -1.423 1.900 1.442
H 0.590 -3.555 -1.630
H 1.827 -2.883 -2.669
H -0.999 -1.738 -2.337
H 0.239 -1.043 -3.362
H 1.820 0.844 0.438
H 1.084 2.439 0.191
H -0.295 0.037 1.474
H 0.725 1.029 3.515
H 0.793 2.610 2.711
H -1.781 1.123 3.454
H -1.569 2.882 3.481
H -2.312 1.436 1.022
H -1.292 2.887 0.995

Relaxed:
25
positions
N -0.207 -4.342 -4.577
C 0.225 -3.759 -3.678
C 0.750 -2.994 -2.549
C 0.080 -1.627 -2.454
C 0.596 -0.857 -1.255
O 1.180 -1.384 -0.338
S 0.244 0.871 -1.334
C 0.880 1.372 0.284
C -0.099 1.108 1.401
C 0.229 1.680 2.800
C -1.279 1.963 2.978
C -1.423 1.900 1.442
H 0.590 -3.555 -1.630
H 1.827 -2.883 -2.669
H -0.999 -1.738 -2.337
H 0.239 -1.043 -3.362
H 1.820 0.844 0.438
H 1.084 2.439 0.191
H -0.295 0.037 1.474
H 0.725 1.029 3.515
H 0.793 2.610 2.711
H -1.781 1.123 3.454
H -1.569 2.882 3.481
H -2.312 1.436 1.022
H -1.292 2.887 0.995

# CS(=O)(=O)/C=C\C=C/[C@@H]1CO1

Relaxed:
21
positions
C 2.034 -2.362 -2.183
S 0.618 -1.336 -2.434
O 1.080 0.009 -2.615
O -0.197 -1.957 -3.436
C -0.245 -1.495 -0.914
C -0.402 -0.562 0.041
C 0.135 0.785 0.086
C -0.139 1.662 1.068
C -1.012 1.450 2.232
C -1.775 2.575 2.784
O -0.590 2.122 3.429
H 1.705 -3.370 -1.948
H 2.577 -2.353 -3.126
H 2.641 -1.943 -1.387
H -0.716 -2.464 -0.818
H -1.013 -0.871 0.880
H 0.779 1.092 -0.724
H 0.314 2.646 1.027
H -1.399 0.456 2.413
H -2.696 2.375 3.317
H -1.696 3.544 2.308

0.264 eV higher:
21
positions
C 2.034 -2.362 -2.183
S 0.618 -1.336 -2.434
O 1.080 0.009 -2.615
O -0.197 -1.957 -3.436
C -0.284 -1.572 -0.907
C -0.402 -0.562 0.041
C 0.135 0.785 0.086
C -0.139 1.662 1.068
C -1.012 1.450 2.232
C -1.775 2.575 2.784
O -0.590 2.122 3.429
H 1.705 -3.370 -1.948
H 2.577 -2.353 -3.126
H 2.641 -1.943 -1.387
H -0.716 -2.464 -0.818
H -1.013 -0.871 0.880
H 0.779 1.092 -0.724
H 0.314 2.646 1.027
H -1.399 0.456 2.413
H -2.696 2.375 3.317
H -1.696 3.544 2.308

# [SiH3][C@@H]1[C@@H]2[C@@H](Oc3ccccc3)[C@H]12

Relaxed:
24
positions
Si 3.485 0.572 -1.673
C 1.890 1.505 -1.951
C 1.070 2.138 -0.859
C 0.646 0.925 -0.125
O -0.532 1.098 0.599
C -1.190 -0.046 0.964
C -2.220 0.114 1.889
C -2.945 -0.990 2.305
C -2.651 -2.259 1.807
C -1.624 -2.405 0.887
C -0.888 -1.303 0.454
C 0.527 0.961 -1.615
H 4.603 1.523 -1.508
H 3.407 -0.284 -0.473
H 3.760 -0.285 -2.843
H 1.885 2.099 -2.863
H 0.663 3.129 -0.793
H 1.361 0.274 0.370
H -2.431 1.104 2.266
H -3.743 -0.862 3.023
H -3.215 -3.118 2.136
H -1.388 -3.383 0.491
H -0.104 -1.428 -0.277
H -0.366 0.918 -2.211

1.728 eV higher:
24
positions
Si 3.368 0.607 -1.592
C 1.940 1.522 -1.932
C 1.112 2.163 -0.836
C 0.648 0.945 -0.166
O -0.587 1.053 0.584
C -1.222 -0.017 0.969
C -2.202 0.064 1.858
C -2.885 -1.069 2.340
C -2.636 -2.263 1.803
C -1.591 -2.398 0.899
C -0.892 -1.340 0.489
C 0.501 1.028 -1.685
H 4.585 1.496 -1.562
H 3.453 -0.299 -0.431
H 3.741 -0.252 -2.859
H 1.870 2.206 -2.930
H 0.637 3.100 -0.836
H 1.392 0.257 0.392
H -2.403 1.015 2.326
H -3.700 -0.829 3.013
H -3.244 -3.099 2.191
H -1.388 -3.365 0.515
H -0.128 -1.390 -0.300
H -0.302 0.866 -2.209

# C=C[C@@H](F)C[C@@H](C=C)Oc1ccccc1

0.613 eV higher:
30
positions
C 4.802 0.376 -1.281
C 3.578 0.988 -1.178
C 2.259 0.274 -0.782
F 2.527 -1.088 -0.676
C 1.709 0.861 0.481
C 0.363 0.246 0.793
C -0.147 0.694 2.127
C -0.152 -0.058 3.208
O -0.511 0.635 -0.228
C -1.677 -0.043 -0.477
C -2.071 -1.089 0.316
C -3.347 -1.725 0.010
C -4.122 -1.287 -1.069
C -3.612 -0.207 -1.849
C -2.480 0.410 -1.537
H 4.829 -0.710 -1.106
H 5.655 0.930 -1.546
H 3.529 2.061 -1.397
H 1.583 0.394 -1.638
H 2.407 0.628 1.276
H 1.620 1.925 0.430
H 0.463 -0.879 0.812
H -0.469 1.684 2.176
H 0.188 -1.084 3.243
H -0.506 0.357 4.185
H -1.550 -1.439 1.162
H -3.635 -2.579 0.575
H -5.032 -1.764 -1.319
H -4.211 0.143 -2.645
H -2.056 1.284 -2.081

Relaxed:
30
positions
C 4.758 0.359 -1.274
C 3.585 0.976 -1.181
C 2.302 0.303 -0.816
F 2.512 -1.066 -0.659
C 1.722 0.839 0.478
C 0.368 0.227 0.804
C -0.135 0.699 2.135
C -0.146 -0.055 3.231
O -0.499 0.646 -0.249
C -1.669 -0.028 -0.450
C -2.107 -1.106 0.315
C -3.314 -1.723 -0.009
C -4.084 -1.278 -1.073
C -3.639 -0.194 -1.827
C -2.439 0.428 -1.520
H 4.845 -0.703 -1.097
H 5.651 0.906 -1.536
H 3.505 2.042 -1.368
H 1.572 0.414 -1.620
H 2.418 0.628 1.289
H 1.612 1.923 0.400
H 0.461 -0.862 0.797
H -0.469 1.730 2.167
H 0.181 -1.088 3.202
H -0.479 0.333 4.181
H -1.538 -1.459 1.159
H -3.648 -2.561 0.588
H -5.018 -1.764 -1.312
H -4.227 0.167 -2.658
H -2.078 1.268 -2.096

# CN(C)[C@@H](C=O)/C=C\c1ccc(C#N)cc1

Relaxed:
30
positions
C -1.879 -1.110 -2.892
N -1.051 0.053 -2.608
C -1.896 1.149 -2.152
C -0.044 -0.283 -1.609
C 0.860 -1.365 -2.182
O 1.286 -2.299 -1.549
C 0.839 0.900 -1.336
C 1.317 1.305 -0.151
C 1.098 0.704 1.172
C 1.057 -0.679 1.387
C 0.833 -1.188 2.659
C 0.655 -0.321 3.737
C 0.415 -0.845 5.050
N 0.217 -1.266 6.111
C 0.723 1.061 3.542
C 0.952 1.559 2.271
H -2.605 -0.854 -3.661
H -1.269 -1.931 -3.266
H -2.421 -1.463 -2.002
H -1.298 2.037 -1.972
H -2.628 1.375 -2.925
H -2.434 0.898 -1.226
H -0.490 -0.663 -0.680
H 1.134 -1.210 -3.241
H 1.094 1.478 -2.217
H 1.902 2.218 -0.146
H 1.224 -1.364 0.568
H 0.804 -2.255 2.820
H 0.598 1.727 4.382
H 1.009 2.629 2.120

7.837 eV higher:
30
positions
C -1.745 -1.160 -2.869
N -1.043 0.022 -2.743
C -1.814 1.117 -2.159
C -0.095 -0.325 -1.704
C 0.960 -1.371 -2.121
O 1.287 -2.242 -1.649
C 0.843 0.872 -1.258
C 1.293 1.327 -0.255
C 1.252 0.633 1.118
C 1.139 -0.748 1.376
C 0.870 -1.264 2.548
C 0.655 -0.345 3.726
C 0.446 -0.791 4.928
N 0.264 -1.315 6.183
C 0.708 1.032 3.528
C 1.052 1.505 2.222
H -2.568 -0.882 -3.668
H -1.197 -1.860 -3.244
H -2.443 -1.456 -1.887
H -1.207 2.151 -1.957
H -2.637 1.385 -2.851
H -2.411 0.999 -1.176
H -0.424 -0.655 -0.654
H 1.096 -1.103 -3.296
H 1.121 1.461 -2.250
H 1.842 2.125 -0.286
H 1.160 -1.368 0.535
H 0.831 -2.225 2.837
H 0.526 1.713 4.376
H 1.068 2.600 2.209

# C=C(/C=C/F)P(C)C

7.180 eV higher:
18
positions
C -0.528 1.507 1.346
C 0.024 1.038 0.419
C 0.359 1.648 -1.004
C 1.099 1.180 -2.120
F 1.104 2.229 -3.158
P 0.615 -0.856 0.141
C -0.507 -1.582 -0.879
C 0.106 -1.555 1.810
H -0.573 1.003 2.135
H -0.732 2.402 1.119
H -0.291 2.752 -1.199
H 1.576 0.469 -2.180
H -0.368 -2.745 -0.991
H -0.617 -1.249 -2.090
H -1.590 -1.515 -0.401
H -0.878 -1.164 1.917
H 0.368 -2.535 1.972
H 0.760 -0.884 2.682

Relaxed:
18
positions
C -0.492 1.464 1.272
C 0.081 0.891 0.201
C 0.267 1.687 -1.014
C 1.012 1.317 -2.052
F 1.134 2.111 -3.126
P 0.721 -0.825 0.193
C -0.580 -1.613 -0.845
C 0.185 -1.437 1.833
H -0.646 0.936 2.200
H -0.809 2.499 1.238
H -0.226 2.651 -1.063
H 1.584 0.404 -2.141
H -0.397 -2.686 -0.884
H -0.531 -1.224 -1.861
H -1.576 -1.430 -0.443
H -0.877 -1.268 2.015
H 0.379 -2.509 1.860
H 0.770 -0.970 2.622